Heats of reaction, calculated (gas phase, 298.15 K, from a machine-learned potential, ±3 kJ/mol)

reaction: heat of reaction (kJ/mol); Gibbs energy of reaction (kJ/mol)
CC(C)CC(O)CC(C)(C)C → CC(C)CC(=O)CC(C)(C)C + [H][H] (hydrogen): 49; 13
O=CC=CC(O)C1CC1 + C=CC=C (1,3-butadiene) → O=CC1CC=CCC1C(O)C1CC1: -156; -91
Nc1ccc(NC(=S)NCCl)cc1 + O (water) → Nc1ccc(NC(=S)NCO)cc1 + Cl (hydrogen chloride): -2; 2
O=[N+]([O-])c1cnsc1 + O[N+](=O)[O-] (nitric acid) → O=[N+]([O-])c1cnsc1[N+](=O)[O-] + O (water): -53; -48
CC(C)(C)C1CCC(N)CC1 + C (methane) → CC(C)C (isobutane) + CC1CCC(N)CC1: 7; -1
CC(=O)OC(C)CN(C)C + C (methane) → CC (ethane) + CC(CN(C)C)OC=O: 42; 41